Binding of pairs of molecules (calculated, gas phase, best geometry found, against the relaxed molecules far apart, machine-learned potential, ±0.4 kJ/mol)

pair	binding energy (kJ/mol)	closest contact
F (hydrogen fluoride) with CCl (chloromethane)	20	H···Cl 2.23 Å
C/N=N/CCCl with c1ccccc1 (benzene)	18	H···H 2.73 Å